Bond dissociation enthalpies, computed (isolated molecules, 298.15 K, machine-learned potential, ±2 kJ/mol)

**CC(=O)c1ccc2ccc(Cl)cc2n1**

| bond | radicals formed | bond dissociation enthalpy (kJ/mol) |
| --- | --- | --- |
| C-C | [CH3] + O=[C]c1ccc2ccc(Cl)cc2n1 | 372.1 |
| C-C | C[C]=O + Clc1ccc2cc[c]nc2c1 | 389.5 |
| C-Cl | CC(=O)c1ccc2cc[c]cc2n1 + [Cl] | 404.5 |
| C-H | [CH2]C(=O)c1ccc2ccc(Cl)cc2n1 + [H] | 399.9 |
| C-H | CC(=O)c1[c]cc2ccc(Cl)cc2n1 + [H] | 482.7 |
| C-H | CC(=O)c1c[c]c2ccc(Cl)cc2n1 + [H] | 471.0 |
| C-H | CC(=O)c1ccc2[c]cc(Cl)cc2n1 + [H] | 474.2 |
| C-H | CC(=O)c1ccc2c[c]c(Cl)cc2n1 + [H] | 480.4 |
| C-H | CC(=O)c1ccc2ccc(Cl)[c]c2n1 + [H] | 488.4 |

**CC(=O)c1ccc2ccc(Cl)nc2c1**

| bond | radicals formed | bond dissociation enthalpy (kJ/mol) |
| --- | --- | --- |
| C-C | [CH3] + O=[C]c1ccc2ccc(Cl)nc2c1 | 359.1 |
| C-C | C[C]=O + Clc1ccc2cc[c]cc2n1 | 410.5 |
| C-Cl | CC(=O)c1ccc2cc[c]nc2c1 + [Cl] | 386.7 |
| C-H | [CH2]C(=O)c1ccc2ccc(Cl)nc2c1 + [H] | 404.3 |
| C-H | CC(=O)c1[c]cc2ccc(Cl)nc2c1 + [H] | 475.8 |
| C-H | CC(=O)c1c[c]c2ccc(Cl)nc2c1 + [H] | 472.9 |
| C-H | CC(=O)c1ccc2[c]cc(Cl)nc2c1 + [H] | 473.5 |
| C-H | CC(=O)c1ccc2c[c]c(Cl)nc2c1 + [H] | 479.8 |
| C-H | CC(=O)c1[c]c2nc(Cl)ccc2cc1 + [H] | 478.4 |

**CC(=O)c1ccc2ccc(N)nc2c1**

| bond | radicals formed | bond dissociation enthalpy (kJ/mol) |
| --- | --- | --- |
| C-C | [CH3] + Nc1ccc2ccc([C]=O)cc2n1 | 356.4 |
| C-C | C[C]=O + Nc1ccc2cc[c]cc2n1 | 410.7 |
| C-N | CC(=O)c1ccc2cc[c]nc2c1 + [NH2] | 441.4 |
| C-H | [CH2]C(=O)c1ccc2ccc(N)nc2c1 + [H] | 404.3 |
| C-H | CC(=O)c1[c]cc2ccc(N)nc2c1 + [H] | 474.8 |
| C-H | CC(=O)c1c[c]c2ccc(N)nc2c1 + [H] | 471.0 |
| C-H | CC(=O)c1ccc2[c]cc(N)nc2c1 + [H] | 471.8 |
| C-H | CC(=O)c1ccc2c[c]c(N)nc2c1 + [H] | 471.8 |
| N-H | CC(=O)c1ccc2ccc([NH])nc2c1 + [H] | 402.0 |
| C-H | CC(=O)c1[c]c2nc(N)ccc2cc1 + [H] | 476.3 |